## Vibrations of CS(=O)(=O)CNc1c(Cl)ccc(/C=N/O)c1B(O)O, C9H12BClN2O5S, computed (gas phase, harmonic)

Harmonic vibrations (cm^-1): 29, 37, 44, 51, 70, 73, 99, 124, 137, 154, 163, 184, 187, 235, 271, 296, 310, 316, 322, 350, 369, 377, 413, 428, 470, 484, 508, 521, 537, 539, 581, 602, 629, 651, 681, 695, 766, 778, 786, 811, 815, 840, 933, 960, 965, 978, 982, 994, 1011, 1028, 1051, 1125, 1146, 1171, 1178, 1221, 1265, 1278, 1298, 1311, 1326, 1350, 1355, 1359, 1411, 1432, 1455, 1461, 1462, 1466, 1495, 1544, 1602, 1630, 1675, 3060, 3067, 3133, 3146, 3166, 3174, 3204, 3220, 3539, 3832, 3842, 3865
Zero-point energy: 591.6 kJ/mol
Entropy at 298.15 K (vibrations below 60 cm^-1 counted as 60): 607.3 J/(mol K)
Rotational constants (GHz): 0.413, 0.243, 0.178